Conformers, computed (isolated molecules, atoms numbered as in the SMILES, hydrogens last, ±0.1 kcal/mol):

CCC(=S)CN(C)C

| conformer | shape | energy above the lowest (kcal/mol) |
| --- | --- | --- |
| 1 | C1-C2-C3-S4 -118°; C2-C3-C5-N6 44°; C3-C5-N6-C7 70° | 0.00 |
| 2 | C1-C2-C3-S4 -80°; C2-C3-C5-N6 -54°; C3-C5-N6-C7 164° | 0.66 |
| 3 | C1-C2-C3-S4 89°; C2-C3-C5-N6 168°; C3-C5-N6-C7 164° | 2.30 |
| 4 | C1-C2-C3-S4 3°; C2-C3-C5-N6 98°; C3-C5-N6-C7 -60° | 2.37 |

CCC(=S)Cc1ccc(OC)cc1

| conformer | shape | energy above the lowest (kcal/mol) |
| --- | --- | --- |
| 1 | C1-C2-C3-S4 74°; C2-C3-C5-C6 63°; C3-C5-C6-C7 73°; C8-C9-O10-C11 0° | 0.00 |
| 2 | C1-C2-C3-S4 -99°; C2-C3-C5-C6 73°; C3-C5-C6-C7 -109°; C8-C9-O10-C11 -179° | 0.10 |
| 3 | C1-C2-C3-S4 -107°; C2-C3-C5-C6 66°; C3-C5-C6-C7 70°; C8-C9-O10-C11 1° | 0.19 |
| 4 | C1-C2-C3-S4 108°; C2-C3-C5-C6 -65°; C3-C5-C6-C7 111°; C8-C9-O10-C11 0° | 0.23 |

CCC(=S)S(C)(=O)=O

| conformer | shape | energy above the lowest (kcal/mol) |
| --- | --- | --- |
| 1 | C1-C2-C3-S4 -81°; C2-C3-S5-C6 -176° | 0.00 |
| 2 | C1-C2-C3-S4 -107°; C2-C3-S5-C6 39° | 5.03 |